**Calculated electron affinities of radicals (isolated molecules, 298.15 K, machine-learned potential, ±2 kJ/mol)**

| radical | anion | electron affinity (kJ/mol) |
| --- | --- | --- |
| [O]c1nc([N+](=O)[O-])co1 | O=[N+]([O-])c1coc([O-])n1 | 338 |